Conformers, computed (isolated molecules, atoms numbered as in the SMILES, hydrogens last, ±0.4 kJ/mol)

**O=C(O)CCC(=O)CO**

conformer  shape                                                                                                                    energy above the lowest (kJ/mol)
1          O1-C2-O3-H10 1°; O1-C2-C4-C5 -4°; C2-C4-C5-C6 -65°; C4-C5-C6-O7 -28°; C5-C6-C8-O9 174°; hydrogen bond O9-H···O7 2.04 Å   0.00
2          O1-C2-O3-H10 0°; O1-C2-C4-C5 1°; C2-C4-C5-C6 179°; C4-C5-C6-O7 -1°; C5-C6-C8-O9 179°; hydrogen bond O9-H···O7 2.02 Å     5.13
3          O1-C2-O3-H10 1°; O1-C2-C4-C5 4°; C2-C4-C5-C6 -64°; C4-C5-C6-O7 -53°; C5-C6-C8-O9 -26°; hydrogen bond O9-H···O1 2.05 Å    5.53
4          O1-C2-O3-H10 1°; O1-C2-C4-C5 -165°; C2-C4-C5-C6 62°; C4-C5-C6-O7 18°; C5-C6-C8-O9 -175°; hydrogen bond O9-H···O7 2.04 Å  8.33

**CC(=O)/C=C/[C@@H](O)Cl**

conformer  shape                                                   energy above the lowest (kJ/mol)
1          C1-C2-C4-C5 -1°; C4-C5-C6-O7 129°; C5-C6-O7-H15 180°    0.00
2          C1-C2-C4-C5 -180°; C4-C5-C6-O7 1°; C5-C6-O7-H15 -179°   0.53
3          C1-C2-C4-C5 -178°; C4-C5-C6-O7 123°; C5-C6-O7-H15 54°   3.84
4          C1-C2-C4-C5 -1°; C4-C5-C6-O7 -136°; C5-C6-O7-H15 -176°  5.76
5          C1-C2-C4-C5 -2°; C4-C5-C6-O7 122°; C5-C6-O7-H15 -67°    13.53

**CC(C)(C)/N=C/C=C\CF**

conformer  shape                                                   energy above the lowest (kJ/mol)
1          C1-C2-N5-C6 -121°; N5-C6-C7-C8 -1°; C7-C8-C9-F10 -179°  0.00
2          C1-C2-N5-C6 -179°; N5-C6-C7-C8 179°; C7-C8-C9-F10 127°  6.01